# Computed reaction thermochemistry (gas phase, 298.15 K, ±0.6 kcal/mol)

reaction: type | ΔH (kcal/mol)
NCC1CC=CC(=O)C1 + C = CC1CC=CC(=O)C1 + CN: exchange of groups with methane | 4.5
NCC1CC=CC(=O)C1 + [H][H] = NCC1CCCC(=O)C1: hydrogenation of the C=C bond | -25.0
NCC1CC=CC(=O)C1 + O = NCC1CC=CC(O)(O)C1: hydration of the carbonyl group | -2.1
NCC1CC=CC(=O)C1 + O = NCC1CC(=O)CC(O)C1: addition of water to the C=C bond | -7.0
O=C1C=CCC(CF)C1 + BrBr = O=C1CC(CF)CC(Br)C1Br: addition of bromine to the C=C bond | -24.3
O=C1C=CCC(CF)C1 + C#N = N#CC1(O)C=CCC(CF)C1: addition of hydrogen cyanide to the carbonyl group | -7.2
O=C1C=CCC(CF)C1 + Cl = O=C1CC(Cl)CC(CF)C1: addition of hydrogen chloride to the C=C bond | -12.1
O=C1C=CCC(CF)C1 + NO = ON=C1C=CCC(CF)C1 + O: oxime formation | -12.1
O=C1C=CCC(F)C1 + BrBr = O=C1CC(F)CC(Br)C1Br: addition of bromine to the C=C bond | -22.9
O=C1C=CCC(F)C1 + C#N = N#CC1(O)C=CCC(F)C1: addition of hydrogen cyanide to the carbonyl group | -6.6
O=C1C=CCC(F)C1 + NO = ON=C1C=CCC(F)C1 + O: oxime formation | -12.5
O=C1C=CCC(F)C1 + Br = O=C1CC(F)CC(Br)C1: addition of hydrogen bromide to the C=C bond | -13.7
O=C1C=CCC(O)C1 + NO = ON=C1C=CCC(O)C1 + O: oxime formation | -12.2
O=C1C=CCC(O)C1 + C#N = N#CC1(O)C=CCC(O)C1: addition of hydrogen cyanide to the carbonyl group | -7.5
O=C1C=CCC(O)C1 + ClCl = O=C1C=CCC(O)C1Cl + Cl: chlorination of a saturated carbon | -28.5
O=C1C=CCC(O)C1 + CN = CN=C1C=CCC(O)C1 + O: imine formation with methylamine | -1.5
O=C1C=CCC(S)C1 + ClCl = O=C1C=CCC(S)(Cl)C1 + Cl: chlorination of a saturated carbon | -28.5
O=C1C=CCC(S)C1 + CO = COC1(O)C=CCC(S)C1: addition of methanol to the carbonyl group | -6.1
O=C1C=CCC(S)C1 + CN = CN=C1C=CCC(S)C1 + O: imine formation with methylamine | -1.6
O=C1C=CCC(S)C1 + O = O=C1CC(S)CCC1O: addition of water to the C=C bond | -9.0
C#Cn1ccc(=O)cc1 + ClCl = C#Cn1ccc(=O)c(Cl)c1 + Cl: chlorination of the aromatic ring | -26.3
C#Cn1ccc(=O)cc1 + O[N+](=O)[O-] = C#Cn1ccc(=O)c([N+](=O)[O-])c1 + O: nitration of the aromatic ring with nitric acid | -22.0
C#Cn1ccc(=O)cc1 + ClCl = C#Cn1ccc(=O)cc1Cl + Cl: chlorination of the aromatic ring | -25.6
C#Cn1ccc(=O)cc1 + [H][H] = C=Cn1ccc(=O)cc1: hydrogenation of the C#C bond to C=C | -49.7
Cn1ccc(=O)cc1 + O[N+](=O)[O-] = Cn1ccc(=O)c([N+](=O)[O-])c1 + O: nitration of the aromatic ring with nitric acid | -24.4
Cn1ccc(=O)cc1 + ClCl = O=c1ccn(CCl)cc1 + Cl: chlorination of a saturated carbon | -28.3
Cn1ccc(=O)cc1 + O[N+](=O)[O-] = Cn1ccc(=O)cc1[N+](=O)[O-] + O: nitration of the aromatic ring with nitric acid | -21.8
Cn1ccc(=O)cc1 + ClCl = Cn1ccc(=O)cc1Cl + Cl: chlorination of the aromatic ring | -27.1
N#Cn1ccc(=O)cc1 + ClCl = N#Cn1ccc(=O)c(Cl)c1 + Cl: chlorination of the aromatic ring | -25.6
N#Cn1ccc(=O)cc1 + O = NC(=O)n1ccc(=O)cc1: addition of water to the C≡N bond | -33.9
N#Cn1ccc(=O)cc1 + O[N+](=O)[O-] = N#Cn1ccc(=O)c([N+](=O)[O-])c1 + O: nitration of the aromatic ring with nitric acid | -20.1
N#Cn1ccc(=O)cc1 + ClCl = N#Cn1ccc(=O)cc1Cl + Cl: chlorination of the aromatic ring | -25.2